Conformers (computed, gas phase, atoms numbered as in the SMILES, hydrogens last, ±0.4 kJ/mol)

CC(=O)NCO[SiH2]c1ccc(C(F)(F)F)cc1:

conformer  shape                                                                                         ΔE (kJ/mol)
1          C1-C2-N4-C5 171°; C2-N4-C5-O6 -88°; N4-C5-O6-Si7 71°; C5-O6-Si7-C8 -74°; O6-Si7-C8-C9 126°    0.00
2          C1-C2-N4-C5 -173°; C2-N4-C5-O6 83°; N4-C5-O6-Si7 34°; C5-O6-Si7-C8 -74°; O6-Si7-C8-C9 -37°    7.82
3          C1-C2-N4-C5 -171°; C2-N4-C5-O6 82°; N4-C5-O6-Si7 -163°; C5-O6-Si7-C8 54°; O6-Si7-C8-C9 -149°  9.95
4          C1-C2-N4-C5 18°; C2-N4-C5-O6 77°; N4-C5-O6-Si7 -168°; C5-O6-Si7-C8 62°; O6-Si7-C8-C9 -113°    21.08
5          C1-C2-N4-C5 17°; C2-N4-C5-O6 75°; N4-C5-O6-Si7 -173°; C5-O6-Si7-C8 58°; O6-Si7-C8-C9 69°      21.38

CC(=O)N[SiH2]OCC(=O)O:

conformer  shape                                                                                                                                                           ΔE (kJ/mol)
1          C1-C2-N4-Si5 -170°; C2-N4-Si5-O6 65°; N4-Si5-O6-C7 -69°; Si5-O6-C7-C8 91°; O6-C7-C8-O9 -4°                                                                      0.00
2          C1-C2-N4-Si5 179°; C2-N4-Si5-O6 -179°; N4-Si5-O6-C7 -78°; Si5-O6-C7-C8 89°; O6-C7-C8-O9 -13°; hydrogen bond N4-H···O9 2.18 Å                                    4.17
3          C1-C2-N4-Si5 -179°; C2-N4-Si5-O6 -178°; N4-Si5-O6-C7 -78°; Si5-O6-C7-C8 89°; O6-C7-C8-O9 -14°; hydrogen bond N4-H···O9 2.18 Å                                   4.24
4          C1-C2-N4-Si5 -180°; C2-N4-Si5-O6 178°; N4-Si5-O6-C7 79°; Si5-O6-C7-C8 -88°; O6-C7-C8-O9 13°; hydrogen bond N4-H···O9 2.18 Å                                     4.81
5          C1-C2-N4-Si5 179°; C2-N4-Si5-O6 59°; N4-Si5-O6-C7 -149°; Si5-O6-C7-C8 117°; O6-C7-C8-O9 162°; hydrogen bond O10-H···O3 1.87 Å; hydrogen bond O10-H···O6 2.24 Å  6.08

CC(=O)N[SiH2]OCC1CC1:

conformer  shape                                                                                          ΔE (kJ/mol)
1          C1-C2-N4-Si5 179°; C2-N4-Si5-O6 67°; N4-Si5-O6-C7 -91°; Si5-O6-C7-C8 -112°; O6-C7-C8-C9 154°   0.00
2          C1-C2-N4-Si5 -180°; C2-N4-Si5-O6 -66°; N4-Si5-O6-C7 88°; Si5-O6-C7-C8 130°; O6-C7-C8-C9 -153°  0.20
3          C1-C2-N4-Si5 6°; C2-N4-Si5-O6 61°; N4-Si5-O6-C7 59°; Si5-O6-C7-C8 -116°; O6-C7-C8-C9 158°      3.32
4          C1-C2-N4-Si5 179°; C2-N4-Si5-O6 -178°; N4-Si5-O6-C7 -87°; Si5-O6-C7-C8 83°; O6-C7-C8-C9 -86°   5.05

CC(=O)N[SiH2]OCCN:

conformer  shape                                                                                                                          ΔE (kJ/mol)
1          C1-C2-N4-Si5 -178°; C2-N4-Si5-O6 179°; N4-Si5-O6-C7 -59°; Si5-O6-C7-C8 121°; O6-C7-C8-N9 -57°; hydrogen bond N4-H···N9 2.26 Å  0.00
2          C1-C2-N4-Si5 -176°; C2-N4-Si5-O6 -68°; N4-Si5-O6-C7 86°; Si5-O6-C7-C8 -116°; O6-C7-C8-N9 -59°                                  2.47
3          C1-C2-N4-Si5 178°; C2-N4-Si5-O6 177°; N4-Si5-O6-C7 68°; Si5-O6-C7-C8 -109°; O6-C7-C8-N9 73°; hydrogen bond N4-H···N9 2.14 Å    2.51
4          C1-C2-N4-Si5 173°; C2-N4-Si5-O6 78°; N4-Si5-O6-C7 -52°; Si5-O6-C7-C8 -89°; O6-C7-C8-N9 61°; hydrogen bond N9-H···O3 2.28 Å     7.61
5          C1-C2-N4-Si5 -5°; C2-N4-Si5-O6 166°; N4-Si5-O6-C7 78°; Si5-O6-C7-C8 -103°; O6-C7-C8-N9 70°; hydrogen bond N4-H···N9 2.14 Å     11.27